Deprotonation enthalpies, calculated (gas phase, 298.15 K, ±0.02 eV):

C=CCC(=O)CC(N)=O:

ion formed: atom, deprotonation enthalpy (eV)
- C=CCC(=O)[CH-]C(N)=O: C, 14.647
- C=C[CH-]C(=O)CC(N)=O: C, 14.669
- C=CCC(=O)CC([NH-])=O: N, 15.263

NCCS(=O)(=O)NCCc1ccccc1:

- NCCS(=O)(=O)[N-]CCc1ccccc1: N, 14.865
- NC[CH-]S(=O)(=O)NCCc1ccccc1: C, 15.892
- [NH-]CCS(=O)(=O)NCCc1ccccc1: N, 16.698